A distorted molecule, calculated positions (Å), displacements from the relaxed shape (Å), forces (eV/Å, ±0.009) and work on the way back, half of force times distance (eV). Atoms in the order of the SMILES, hydrogens last

CCCNC(=O)CCC(C)=O

atom x y z dx dy dz Fx Fy Fz work
C1 -1.35 0.31 -3.76 0.05 0.03 -0.01 -3.91 -1.62 -0.12 0.12
C2 -1.47 0.35 -2.24 -0.07 -0.01 -0.01 3.79 0.89 -0.14 0.14
C3 -1.40 -1.01 -1.60 0.01 0.01 0.00 0.30 -1.44 -0.72 0.01
N4 -1.34 -0.92 -0.17 0.02 0.06 -0.02 -1.46 -0.31 -0.65 0.02
C5 -0.22 -0.82 0.49 -0.04 0.03 -0.02 0.31 0.83 2.71 0.02
O6 0.86 -0.88 0.00 -0.04 -0.01 0.07 2.98 -0.32 -1.95 0.13
C7 -0.28 -0.62 2.00 0.01 0.09 -0.02 -2.00 -4.20 -0.13 0.20
C8 1.02 -0.35 2.62 -0.03 -0.06 0.03 0.47 4.33 -1.59 0.16
C9 1.49 1.10 2.08 0.02 0.03 0.00 -3.06 -0.71 -0.75 0.04
C10 2.95 1.29 1.90 0.00 -0.02 -0.05 -1.09 3.96 4.27 0.15
O11 0.57 1.88 1.78 -0.08 -0.03 -0.01 2.35 -0.88 0.62 0.08
H12 -0.49 -0.24 -4.13 0.03 0.01 -0.02 -0.19 0.18 0.06 0.00
H13 -1.47 1.29 -4.18 -0.06 0.02 0.02 0.57 0.67 -0.24 0.01
H14 -2.39 -0.19 -4.13 -0.11 0.07 -0.02 2.44 0.58 0.38 0.12
H15 -2.31 0.91 -1.86 -0.04 -0.02 0.02 -0.24 0.22 -0.09 0.00
H16 -0.47 0.87 -1.92 0.04 -0.02 -0.04 -2.01 -0.59 -0.07 0.03
H17 -2.32 -1.61 -1.87 -0.01 -0.04 0.02 1.01 0.29 0.13 0.01
H18 -0.44 -1.58 -1.90 0.11 0.01 0.03 -1.59 0.81 0.10 0.08
H19 -2.18 -0.79 0.32 0.02 0.02 -0.05 -0.94 0.14 0.53 0.02
H20 -0.59 -1.70 2.39 0.02 -0.04 -0.04 0.16 2.01 -0.52 0.03
H21 -1.06 0.07 2.24 -0.01 0.03 -0.01 -0.48 0.61 0.51 -0.01
H22 1.77 -1.01 2.38 -0.05 0.01 0.03 1.47 -1.78 -0.48 0.05
H23 0.95 -0.19 3.64 -0.04 0.03 -0.04 -0.20 -0.13 2.02 0.04
H24 3.21 2.37 1.77 0.06 0.01 0.03 -0.30 -0.99 -0.21 0.02
H25 3.37 1.01 2.90 -0.10 0.01 0.04 0.14 -0.11 -0.72 0.02
H26 3.31 0.71 1.18 -0.01 0.02 0.05 1.48 -2.46 -2.96 0.11

Sum of the work: 1.59 eV. Energy above the relaxed shape: 1.58 eV